# Isomers (calculated, isolated molecules, 298.15 K)

## C11H12F3NO (±0.03 eV)

| isomer | relative enthalpy (eV) |
| --- | --- |
| O=C(CCc1ccccc1)NCC(F)(F)F | 0.000 |
| CCCC(=O)Nc1cccc(C(F)(F)F)c1 | 0.008 |
| Cc1ccc(CN(C=O)CC(F)(F)F)cc1 | 0.357 |
| CN(CC(F)(F)F)C(=O)Cc1ccccc1 | 0.369 |
| FC(F)(F)O[C@@H]1CC[C@H](c2ccncc2)C1 | 0.633 |
| N=C(CC(F)(F)F)OCCc1ccccc1 | 0.770 |
| OCCC/N=C/c1ccc(C(F)(F)F)cc1 | 1.118 |
| CN(C)CC(=O)c1ccc(C(F)(F)F)cc1 | 1.178 |
| C/N=C(/CCO)c1ccc(C(F)(F)F)cc1 | 1.183 |
| C/N=C(\CC(F)(F)F)c1ccc(OC)cc1 | 1.488 |
| C[C@@H](CC(F)(F)F)/C(=N\O)c1ccccc1 | 1.899 |
| CN(C)[C@@H]1O[C@H]1c1ccc(C(F)(F)F)cc1 | 2.045 |

## C11H10F3NO2 (±0.012 eV)

| isomer | relative enthalpy (eV) |
| --- | --- |
| COc1ccc(/N=C/C=C/OC(F)(F)F)cc1 | 0.000 |
| COc1ccc(/N=C/C=C\OC(F)(F)F)cc1 | 0.009 |
| COc1ccc(/N=C\C=C\OC(F)(F)F)cc1 | 0.123 |
| COc1ccc(/N=C\C=C/OC(F)(F)F)cc1 | 0.142 |